# Conformers (computed, gas phase, atoms numbered as in the SMILES, hydrogens last, ±0.1 kcal/mol)

## COC(=O)c1cnccc1C#N

{"conformer": "1", "shape": "C1-O2-C3-O4 1°; O2-C3-C5-C6 -168°", "delta_e_kcal_per_mol": 0.00}
{"conformer": "2", "shape": "C1-O2-C3-O4 0°; O2-C3-C5-C6 1°", "delta_e_kcal_per_mol": 0.42}

## COC(=O)c1cnccc1C(C)=O

{"conformer": "1", "shape": "C1-O2-C3-O4 1°; O2-C3-C5-C6 -3°; C9-C10-C11-C12 -97°", "delta_e_kcal_per_mol": 0.00}
{"conformer": "2", "shape": "C1-O2-C3-O4 1°; O2-C3-C5-C6 -155°; C9-C10-C11-C12 -115°", "delta_e_kcal_per_mol": 0.81}
{"conformer": "3", "shape": "C1-O2-C3-O4 -6°; O2-C3-C5-C6 144°; C9-C10-C11-C12 -63°", "delta_e_kcal_per_mol": 1.12}
{"conformer": "4", "shape": "C1-O2-C3-O4 -7°; O2-C3-C5-C6 132°; C9-C10-C11-C12 -41°", "delta_e_kcal_per_mol": 1.31}